# Electron affinities of radicals, computed (isolated molecules, 298.15 K, ±0.5 kcal/mol)

| radical | anion | electron affinity (kcal/mol) |
| --- | --- | --- |
| [CH2]C(=O)C=CCOC=C | C=COCC=CC([CH2-])=O | 51.3 |
| C=COCC=CC([NH])=O | C=COCC=CC([NH-])=O | 70.7 |